## Calculated bond strengths (isolated molecules, 298.15 K, some bonds left out, machine-learned potential, ±0.5 kcal/mol)

### CC(=O)OCCC(C)C(C)(C)C

bond: radicals formed; bond dissociation enthalpy (kcal/mol)
- C-C: [CH3] (methyl radical) + CC(CCO[C]=O)C(C)(C)C; 94.1
- C-O: C[C]=O (acetyl radical) + CC(CC[O])C(C)(C)C; 100.1
- C-O: CC([O])=O + [CH2]CC(C)C(C)(C)C; 89.2
- C-C: [CH2]OC(C)=O + [CH2]C(C)C(C)(C)C; 88.6
- C-C: [CH2]COC(C)=O + C[CH]C(C)(C)C; 87.1
- C-C: CC(=O)OCC[CH]C(C)(C)C + [CH3] (methyl radical); 86.8
- C-C: C[CH]CCOC(C)=O + C[C](C)C (tert-butyl radical); 82.5
- C-C: C[C](C)C(C)CCOC(C)=O + [CH3] (methyl radical); 85.2
- C-H: [CH2]C(=O)OCCC(C)C(C)(C)C + [H] (hydrogen atom); 98.5
- C-H: CC(=O)O[CH]CC(C)C(C)(C)C + [H] (hydrogen atom); 97.7
- C-H: CC(=O)OC[CH]C(C)C(C)(C)C + [H] (hydrogen atom); 98.1
- C-H: C[C](CCOC(C)=O)C(C)(C)C + [H] (hydrogen atom); 96.2
- C-H: [CH2]C(CCOC(C)=O)C(C)(C)C + [H] (hydrogen atom); 100.5
- C-H: [CH2]C(C)(C)C(C)CCOC(C)=O + [H] (hydrogen atom); 101.7

### OC1CCCC(Cl)O1

- C-O: [OH] (hydroxyl radical) + ClC1CCC[CH]O1; 100.1
- C-Cl: OC1CCC[CH]O1 + [Cl] (chlorine atom); 84.7
- O-H: [O]C1CCCC(Cl)O1 + [H] (hydrogen atom); 105.7
- C-H: O[C]1CCCC(Cl)O1 + [H] (hydrogen atom); 95.1
- C-H: OC1[CH]CCC(Cl)O1 + [H] (hydrogen atom); 101.7
- C-H: OC1C[CH]CC(Cl)O1 + [H] (hydrogen atom); 99.7
- C-H: OC1CCC[C](Cl)O1 + [H] (hydrogen atom); 96.5

### C=CCNC(=S)Nc1ccc(OC)cc1

- C-C: [CH]=C (vinyl radical) + [CH2]NC(=S)Nc1ccc(OC)cc1; 94.0
- C-N: [CH2]C=C (allyl radical) + COc1ccc(NC([NH])=S)cc1; 66.6
- C-N: C=CC[NH] + COc1ccc(N[C]=S)cc1; 91.1
- C-N: C=CCN[C]=S + COc1ccc([NH])cc1; 75.8
- C-N: C=CCNC([NH])=S + COc1cc[c]cc1; 95.7
- C-O: C=CCNC(=S)Nc1cc[c]cc1 + C[O] (methoxy radical); 102.3
- C-O: C=CCNC(=S)Nc1ccc([O])cc1 + [CH3] (methyl radical); 62.8
- C-H: [CH]=CCNC(=S)Nc1ccc(OC)cc1 + [H] (hydrogen atom); 110.9
- C-H: C=[C]CNC(=S)Nc1ccc(OC)cc1 + [H] (hydrogen atom); 109.1
- C-H: C=C[CH]NC(=S)Nc1ccc(OC)cc1 + [H] (hydrogen atom); 82.0
- N-H: C=CC[N]C(=S)Nc1ccc(OC)cc1 + [H] (hydrogen atom); 99.5
- N-H: C=CCNC(=S)[N]c1ccc(OC)cc1 + [H] (hydrogen atom); 88.8
- C-H: C=CCNC(=S)Nc1[c]cc(OC)cc1 + [H] (hydrogen atom); 112.1
- C-H: C=CCNC(=S)Nc1c[c]c(OC)cc1 + [H] (hydrogen atom); 114.8
- C-H: [CH2]Oc1ccc(NC(=S)NCC=C)cc1 + [H] (hydrogen atom); 98.0

### O=[N+]([O-])c1ccc2cc([N+](=O)[O-])oc2c1

- C-H: O=[N+]([O-])c1[c]cc2cc([N+](=O)[O-])oc2c1 + [H] (hydrogen atom); 116.2
- C-H: O=[N+]([O-])c1c[c]c2cc([N+](=O)[O-])oc2c1 + [H] (hydrogen atom); 114.9
- C-H: O=[N+]([O-])c1ccc2[c]c([N+](=O)[O-])oc2c1 + [H] (hydrogen atom); 122.7
- C-H: O=[N+]([O-])c1[c]c2oc([N+](=O)[O-])cc2cc1 + [H] (hydrogen atom); 118.8
- C-N: O=[N+][O-] + O=[N+]([O-])c1cc2cc[c]cc2o1; 72.0
- C-N: O=[N+]([O-])c1ccc2c[c]oc2c1 + O=[N+][O-]; 72.8

### COCC(O)C(O)C(F)(F)F

- C-O: [CH3] (methyl radical) + [O]CC(O)C(O)C(F)(F)F; 84.8
- C-O: C[O] (methoxy radical) + [CH2]C(O)C(O)C(F)(F)F; 87.9
- C-C: [CH2]OC + O[CH]C(O)C(F)(F)F; 85.2
- C-O: COC[CH]C(O)C(F)(F)F + [OH] (hydroxyl radical); 97.1
- C-C: COC[CH]O + O[CH]C(F)(F)F; 84.9
- C-O: COCC(O)[CH]C(F)(F)F + [OH] (hydroxyl radical); 97.2
- C-C: COCC(O)[CH]O + F[C](F)F; 94.1
- C-F: COCC(O)C(O)[C](F)F + [F] (fluorine atom); 127.2
- C-H: [CH2]OCC(O)C(O)C(F)(F)F + [H] (hydrogen atom); 97.8
- C-H: CO[CH]C(O)C(O)C(F)(F)F + [H] (hydrogen atom); 97.1
- C-H: COC[C](O)C(O)C(F)(F)F + [H] (hydrogen atom); 95.7
- O-H: COCC([O])C(O)C(F)(F)F + [H] (hydrogen atom); 109.5
- C-H: COCC(O)[C](O)C(F)(F)F + [H] (hydrogen atom); 94.9
- O-H: COCC(O)C([O])C(F)(F)F + [H] (hydrogen atom); 109.5

### CC(=O)Oc1cc2cccc(C(F)(F)F)c2[nH]1

- C-C: [CH3] (methyl radical) + O=[C]Oc1cc2cccc(C(F)(F)F)c2[nH]1; 95.5
- C-O: C[C]=O (acetyl radical) + [O]c1cc2cccc(C(F)(F)F)c2[nH]1; 59.5
- C-O: CC([O])=O + FC(F)(F)c1cccc2c[c][nH]c12; 105.7
- C-C: CC(=O)Oc1cc2ccc[c]c2[nH]1 + F[C](F)F; 111.8
- C-F: CC(=O)Oc1cc2cccc([C](F)F)c2[nH]1 + [F] (fluorine atom); 118.7
- C-H: [CH2]C(=O)Oc1cc2cccc(C(F)(F)F)c2[nH]1 + [H] (hydrogen atom); 98.1
- C-H: CC(=O)Oc1[c]c2cccc(C(F)(F)F)c2[nH]1 + [H] (hydrogen atom); 120.9
- C-H: CC(=O)Oc1cc2[c]ccc(C(F)(F)F)c2[nH]1 + [H] (hydrogen atom); 113.4
- C-H: CC(=O)Oc1cc2c[c]cc(C(F)(F)F)c2[nH]1 + [H] (hydrogen atom); 113.6
- C-H: CC(=O)Oc1cc2cc[c]c(C(F)(F)F)c2[nH]1 + [H] (hydrogen atom); 113.9
- N-H: CC(=O)OC1=Cc2cccc(C(F)(F)F)c2[N]1 + [H] (hydrogen atom); 91.8

### CC(=O)CCCC[N+](=O)[O-]

- C-C: [CH3] (methyl radical) + O=[C]CCCC[N+](=O)[O-]; 85.2
- C-C: C[C]=O (acetyl radical) + [CH2]CCC[N+](=O)[O-]; 84.4
- C-C: [CH2]C(C)=O + [CH2]CC[N+](=O)[O-]; 85.1
- C-C: [CH2]CC(C)=O + [CH2]C[N+](=O)[O-]; 91.6
- C-C: [CH2]CCC(C)=O + [CH2][N+](=O)[O-]; 91.6
- C-H: [CH2]C(=O)CCCC[N+](=O)[O-] + [H] (hydrogen atom); 96.4
- C-H: CC(=O)[CH]CCC[N+](=O)[O-] + [H] (hydrogen atom); 92.4
- C-H: CC(=O)C[CH]CC[N+](=O)[O-] + [H] (hydrogen atom); 99.3
- C-H: CC(=O)CC[CH]C[N+](=O)[O-] + [H] (hydrogen atom); 99.5
- C-H: CC(=O)CCC[CH][N+](=O)[O-] + [H] (hydrogen atom); 96.5
- C-N: [CH2]CCCC(C)=O + O=[N+][O-]; 62.9

### C#Cc1ccc(CC)cn1

- C-C: [C]#C + CCc1cc[c]nc1; 133.4
- C-C: C#Cc1cc[c]cn1 + [CH2]C (ethyl radical); 103.5
- C-C: C#Cc1ccc([CH2])cn1 + [CH3] (methyl radical); 76.8
- C-H: [C]#Cc1ccc(CC)cn1 + [H] (hydrogen atom); 131.9
- C-H: C#Cc1[c]cc(CC)cn1 + [H] (hydrogen atom); 113.6
- C-H: C#Cc1c[c]c(CC)cn1 + [H] (hydrogen atom); 112.0
- C-H: C#Cc1ccc([CH]C)cn1 + [H] (hydrogen atom); 86.4
- C-H: C#Cc1ccc(C[CH2])cn1 + [H] (hydrogen atom); 101.9
- C-H: C#Cc1ccc(CC)[c]n1 + [H] (hydrogen atom); 106.8